Isomers, calculated (gas phase, 298.15 K, machine-learned potential, ±1.1 kJ/mol):

C7H7F3O3

{"isomer": "C=C(CO/C=C/C(F)(F)F)C(=O)O", "relative_enthalpy_kj_per_mol": 0}
{"isomer": "C=C(CO/C=C\\C(F)(F)F)C(=O)O", "relative_enthalpy_kj_per_mol": 16}

C12H11F3N6

{"isomer": "CC(C)c1cc(/N=C/c2cnncc2C(F)(F)F)nnn1", "relative_enthalpy_kj_per_mol": 0}
{"isomer": "CC(C)c1cc(/N=C\\c2cnncc2C(F)(F)F)nnn1", "relative_enthalpy_kj_per_mol": 21}